## Calculated conformers (isolated molecules, atoms numbered as in the SMILES, hydrogens last, ±0.4 kJ/mol)

### CCc1ccc(C(F)(F)F)o1

conformer: shape | relative energy (kJ/mol)
1: C1-C2-C3-C4 -1°; C5-C6-C7-F8 -120° | 0.00
2: C1-C2-C3-C4 -116°; C5-C6-C7-F8 2° | 0.21

### CCc1ccc(S(C)(=O)=O)o1

1: C1-C2-C3-C4 -116°; C5-C6-S7-C8 -111° | 0.00
2: C1-C2-C3-C4 0°; C5-C6-S7-C8 114° | 0.08
3: C1-C2-C3-C4 118°; C5-C6-S7-C8 -111° | 0.24